Conformers (computed, isolated molecules, atoms numbered as in the SMILES, hydrogens last, ±0.4 kJ/mol)

CC(=O)N[C@@H]1[C@H](CCO)c2cc(C(F)F)c(NN)cc2[C@@H]1Cl:

conformer: shape | energy above the lowest (kJ/mol)
- 1: C1-C2-N4-C5 176°; C2-N4-C5-C6 -53°; C5-C6-C7-C8 148°; C6-C7-C8-O9 -55°; C7-C8-O9-H33 -25°; hydrogen bond O9-H···O3 2.13 Å | 0.0
- 2: C1-C2-N4-C5 -179°; C2-N4-C5-C6 -69°; C5-C6-C7-C8 78°; C6-C7-C8-O9 48°; C7-C8-O9-H33 -84°; hydrogen bond O9-H···O3 2.02 Å | 0.2
- 3: C1-C2-N4-C5 -169°; C2-N4-C5-C6 -126°; C5-C6-C7-C8 65°; C6-C7-C8-O9 -92°; C7-C8-O9-H33 73°; hydrogen bond O9-H···O3 1.93 Å | 0.9
- 4: C1-C2-N4-C5 -170°; C2-N4-C5-C6 -127°; C5-C6-C7-C8 62°; C6-C7-C8-O9 180°; C7-C8-O9-H33 -65° | 9.0
- 5: C1-C2-N4-C5 -172°; C2-N4-C5-C6 -151°; C5-C6-C7-C8 -174°; C6-C7-C8-O9 -52°; C7-C8-O9-H33 -68° | 15.2

CC(=O)N[C@@H]1[C@H](Cl)c2cc(NN)c(C(F)F)cc2[C@H]1CCO:

- 1: C1-C2-N4-C5 178°; C2-N4-C5-C6 -145°; C9-C10-N11-N12 -20°; C10-N11-N12-H31 -38°; C10-C13-C14-F15 62°; hydrogen bond O22-H···O3 1.91 Å | 0.0
- 2: C1-C2-N4-C5 177°; C2-N4-C5-C6 -63°; C9-C10-N11-N12 -13°; C10-N11-N12-H31 79°; C10-C13-C14-F15 177°; hydrogen bond N4-H···O22 2.19 Å | 6.9
- 3: C1-C2-N4-C5 180°; C2-N4-C5-C6 -126°; C9-C10-N11-N12 8°; C10-N11-N12-H31 95°; C10-C13-C14-F15 65° | 16.3
- 4: C1-C2-N4-C5 173°; C2-N4-C5-C6 -169°; C9-C10-N11-N12 -12°; C10-N11-N12-H31 78°; C10-C13-C14-F15 177° | 17.0
- 5: C1-C2-N4-C5 175°; C2-N4-C5-C6 -62°; C9-C10-N11-N12 126°; C10-N11-N12-H31 -82°; C10-C13-C14-F15 106°; hydrogen bond N4-H···O22 2.27 Å | 21.6

O=C(NC1CCCCC1)[C@H]1CC[C@@H](C(=O)Nc2nnon2)[C@@H]1Cl:

- 1: O1-C2-N3-C4 -6°; C2-N3-C4-C5 -78°; O1-C2-C10-C11 -39°; C12-C13-C14-O15 91°; C13-C14-N16-C17 0°; N3 on C4 axial | 0.0
- 2: O1-C2-N3-C4 -1°; C2-N3-C4-C5 -158°; O1-C2-C10-C11 -61°; C12-C13-C14-O15 0°; C13-C14-N16-C17 -179°; N3 on C4 axial | 2.6
- 3: O1-C2-N3-C4 -3°; C2-N3-C4-C5 -72°; O1-C2-C10-C11 -48°; C12-C13-C14-O15 11°; C13-C14-N16-C17 -175°; N3 on C4 axial | 6.4
- 4: O1-C2-N3-C4 -8°; C2-N3-C4-C5 158°; O1-C2-C10-C11 -14°; C12-C13-C14-O15 51°; C13-C14-N16-C17 179°; N3 on C4 equatorial | 8.7
- 5: O1-C2-N3-C4 -5°; C2-N3-C4-C5 -77°; O1-C2-C10-C11 102°; C12-C13-C14-O15 92°; C13-C14-N16-C17 177°; N3 on C4 axial; hydrogen bond N3-H···O15 2.03 Å | 9.0

O=C(Nc1nnon1)[C@@H]1CC[C@@H](C(=O)NC2CCCCC2)[C@@H]1Cl:

- 1: O1-C2-N3-C4 167°; C2-N3-C4-N5 19°; O1-C2-C9-C10 19°; C11-C12-C13-O14 54°; C12-C13-N15-C16 -174°; N15 on C16 equatorial | 0.0
- 2: O1-C2-N3-C4 7°; C2-N3-C4-N5 -50°; O1-C2-C9-C10 25°; C11-C12-C13-O14 55°; C12-C13-N15-C16 -175°; N15 on C16 axial | 2.0
- 3: O1-C2-N3-C4 177°; C2-N3-C4-N5 19°; O1-C2-C9-C10 9°; C11-C12-C13-O14 -6°; C12-C13-N15-C16 174°; N15 on C16 axial | 9.0
- 4: O1-C2-N3-C4 -4°; C2-N3-C4-N5 -169°; O1-C2-C9-C10 -123°; C11-C12-C13-O14 92°; C12-C13-N15-C16 173°; N15 on C16 equatorial | 9.1
- 5: O1-C2-N3-C4 -172°; C2-N3-C4-N5 173°; O1-C2-C9-C10 11°; C11-C12-C13-O14 16°; C12-C13-N15-C16 6°; N15 on C16 axial | 10.0

CCCNS(=O)(=O)CF:

- 1: C1-C2-C3-N4 -64°; C2-C3-N4-S5 157°; C3-N4-S5-O6 -46°; N4-S5-C8-F9 56° | 0.0
- 2: C1-C2-C3-N4 -179°; C2-C3-N4-S5 163°; C3-N4-S5-O6 -47°; N4-S5-C8-F9 55° | 0.1
- 3: C1-C2-C3-N4 61°; C2-C3-N4-S5 85°; C3-N4-S5-O6 -147°; N4-S5-C8-F9 -59° | 0.9
- 4: C1-C2-C3-N4 -60°; C2-C3-N4-S5 -95°; C3-N4-S5-O6 -40°; N4-S5-C8-F9 52° | 1.4
- 5: C1-C2-C3-N4 -64°; C2-C3-N4-S5 127°; C3-N4-S5-O6 -167°; N4-S5-C8-F9 -55° | 1.5

CC(=O)[C@@H]1OCC[C@@](NC(=O)c2cccc3c2CC3)(C(C)C)[C@@H]1S:

- 1: C1-C2-C4-O5 4°; C7-C8-N9-C10 -156°; C8-N9-C10-O11 -5°; N9-C10-C12-C13 178°; C7-C8-C20-C21 162°; C2 on C4 equatorial; N9 on C8 equatorial; C20 on C8 axial; S24 on C23 axial | 0.0
- 2: C1-C2-C4-O5 0°; C7-C8-N9-C10 33°; C8-N9-C10-O11 10°; N9-C10-C12-C13 178°; C7-C8-C20-C21 168°; C2 on C4 equatorial; N9 on C8 equatorial; C20 on C8 axial; S24 on C23 axial | 1.4
- 3: C1-C2-C4-O5 -1°; C7-C8-N9-C10 54°; C8-N9-C10-O11 7°; N9-C10-C12-C13 171°; C7-C8-C20-C21 166°; C2 on C4 equatorial; N9 on C8 equatorial; C20 on C8 axial; S24 on C23 axial | 9.0
- 4: C1-C2-C4-O5 -1°; C7-C8-N9-C10 54°; C8-N9-C10-O11 10°; N9-C10-C12-C13 20°; C7-C8-C20-C21 37°; C2 on C4 equatorial; N9 on C8 equatorial; C20 on C8 axial; S24 on C23 axial | 15.8
- 5: C1-C2-C4-O5 178°; C7-C8-N9-C10 33°; C8-N9-C10-O11 10°; N9-C10-C12-C13 -178°; C7-C8-C20-C21 -68°; C2 on C4 equatorial; N9 on C8 equatorial; C20 on C8 axial; S24 on C23 axial | 16.9